# Conformers, calculated (gas phase, atoms numbered as in the SMILES, hydrogens last, ±0.4 kJ/mol)

## CC(=O)CC(=O)/C=C(/O)S(C)(=O)=O

{"conformer": "1", "shape": "C1-C2-C4-C5 67°; C2-C4-C5-O6 -115°; C4-C5-C7-C8 -148°; C7-C8-O9-H20 -169°; C7-C8-S10-C11 -78°; hydrogen bond O9-H···O13 1.89 Å", "relative_energy_kj_per_mol": 0.00}
{"conformer": "2", "shape": "C1-C2-C4-C5 88°; C2-C4-C5-O6 -96°; C4-C5-C7-C8 159°; C7-C8-O9-H20 173°; C7-C8-S10-C11 74°; hydrogen bond O9-H···O12 1.87 Å", "relative_energy_kj_per_mol": 2.19}
{"conformer": "3", "shape": "C1-C2-C4-C5 -75°; C2-C4-C5-O6 -2°; C4-C5-C7-C8 -154°; C7-C8-O9-H20 -171°; C7-C8-S10-C11 -76°; hydrogen bond O9-H···O13 1.88 Å", "relative_energy_kj_per_mol": 3.87}
{"conformer": "4", "shape": "C1-C2-C4-C5 -166°; C2-C4-C5-O6 109°; C4-C5-C7-C8 -153°; C7-C8-O9-H20 -172°; C7-C8-S10-C11 -75°; hydrogen bond O9-H···O12 1.88 Å", "relative_energy_kj_per_mol": 4.17}

## CC(=O)CC(=O)/C=C(/O)c1ccc(F)cc1

{"conformer": "1", "shape": "C1-C2-C4-C5 -77°; C2-C4-C5-O6 100°; C4-C5-C7-C8 176°; C7-C8-O9-H23 -171°; C7-C8-C10-C11 52°", "relative_energy_kj_per_mol": 0.00}
{"conformer": "2", "shape": "C1-C2-C4-C5 -83°; C2-C4-C5-O6 49°; C4-C5-C7-C8 27°; C7-C8-O9-H23 7°; C7-C8-C10-C11 40°", "relative_energy_kj_per_mol": 0.79}
{"conformer": "3", "shape": "C1-C2-C4-C5 -167°; C2-C4-C5-O6 -118°; C4-C5-C7-C8 7°; C7-C8-O9-H23 6°; C7-C8-C10-C11 -122°", "relative_energy_kj_per_mol": 1.69}
{"conformer": "4", "shape": "C1-C2-C4-C5 -177°; C2-C4-C5-O6 95°; C4-C5-C7-C8 155°; C7-C8-O9-H23 167°; C7-C8-C10-C11 134°", "relative_energy_kj_per_mol": 1.73}
{"conformer": "5", "shape": "C1-C2-C4-C5 76°; C2-C4-C5-O6 -10°; C4-C5-C7-C8 -172°; C7-C8-O9-H23 172°; C7-C8-C10-C11 129°", "relative_energy_kj_per_mol": 3.19}

## CC(=O)CC(=O)/C=C/O

{"conformer": "1", "shape": "C1-C2-C4-C5 -77°; C2-C4-C5-O6 97°; C4-C5-C7-C8 5°; C7-C8-O9-H17 0°", "relative_energy_kj_per_mol": 0.00}
{"conformer": "2", "shape": "C1-C2-C4-C5 85°; C2-C4-C5-O6 -108°; C4-C5-C7-C8 179°; C7-C8-O9-H17 -1°", "relative_energy_kj_per_mol": 2.54}
{"conformer": "3", "shape": "C1-C2-C4-C5 77°; C2-C4-C5-O6 -99°; C4-C5-C7-C8 -6°; C7-C8-O9-H17 177°", "relative_energy_kj_per_mol": 2.60}

## CC(=O)CC(=O)/C=C\O

{"conformer": "1", "shape": "C1-C2-C4-C5 79°; C2-C4-C5-O6 -97°; C4-C5-C7-C8 -179°; C7-C8-O9-H17 1°; hydrogen bond O9-H···O6 1.69 Å", "relative_energy_kj_per_mol": 0.00}
{"conformer": "2", "shape": "C1-C2-C4-C5 -82°; C2-C4-C5-O6 102°; C4-C5-C7-C8 179°; C7-C8-O9-H17 0°; hydrogen bond O9-H···O6 1.69 Å", "relative_energy_kj_per_mol": 0.03}
{"conformer": "3", "shape": "C1-C2-C4-C5 -159°; C2-C4-C5-O6 109°; C4-C5-C7-C8 -179°; C7-C8-O9-H17 -1°; hydrogen bond O9-H···O6 1.69 Å", "relative_energy_kj_per_mol": 5.60}

## CC(=O)C/C(O)=C/C(=O)CB(O)O

{"conformer": "1", "shape": "C1-C2-C4-C5 -77°; C2-C4-C5-O6 83°; C4-C5-O6-H19 -178°; C5-C7-C8-O9 0°; C7-C8-C10-B11 -132°; hydrogen bond O6-H···O9 1.63 Å; hydrogen bond O13-H···O9 1.96 Å", "relative_energy_kj_per_mol": 0.00}
{"conformer": "2", "shape": "C1-C2-C4-C5 30°; C2-C4-C5-O6 65°; C4-C5-O6-H19 -180°; C5-C7-C8-O9 0°; C7-C8-C10-B11 -135°; hydrogen bond O6-H···O9 1.65 Å; hydrogen bond O13-H···O9 1.94 Å", "relative_energy_kj_per_mol": 1.38}
{"conformer": "3", "shape": "C1-C2-C4-C5 41°; C2-C4-C5-O6 62°; C4-C5-O6-H19 -180°; C5-C7-C8-O9 0°; C7-C8-C10-B11 128°; hydrogen bond O6-H···O9 1.65 Å; hydrogen bond O12-H···O9 1.97 Å", "relative_energy_kj_per_mol": 13.72}
{"conformer": "4", "shape": "C1-C2-C4-C5 93°; C2-C4-C5-O6 -77°; C4-C5-O6-H19 178°; C5-C7-C8-O9 -4°; C7-C8-C10-B11 -74°; hydrogen bond O6-H···O9 1.62 Å", "relative_energy_kj_per_mol": 23.33}

## CC(=O)C/C(O)=C\C(=O)CB(O)O

{"conformer": "1", "shape": "C1-C2-C4-C5 159°; C2-C4-C5-O6 29°; C4-C5-O6-H19 -14°; C5-C7-C8-O9 -6°; C7-C8-C10-B11 -146°; hydrogen bond O6-H···O3 1.73 Å; hydrogen bond O13-H···O9 1.85 Å", "relative_energy_kj_per_mol": 0.00}
{"conformer": "2", "shape": "C1-C2-C4-C5 -159°; C2-C4-C5-O6 -107°; C4-C5-O6-H19 176°; C5-C7-C8-O9 -3°; C7-C8-C10-B11 136°; hydrogen bond O13-H···O9 1.92 Å", "relative_energy_kj_per_mol": 22.83}
{"conformer": "3", "shape": "C1-C2-C4-C5 150°; C2-C4-C5-O6 38°; C4-C5-O6-H19 -17°; C5-C7-C8-O9 -6°; C7-C8-C10-B11 -73°; hydrogen bond O6-H···O3 1.77 Å", "relative_energy_kj_per_mol": 34.25}